**Calculated isomers (gas phase, 298.15 K)**

C11H8F2N4 (±0.7 kcal/mol)

{"isomer": "FC(F)c1ccc(/C=N/c2nccnn2)cc1", "enthalpy_above_the_lowest_of_these_kcal_per_mol": 0.0}
{"isomer": "C#Cc1nc(/C=N/c2c[nH]cc2C(F)F)c[nH]1", "enthalpy_above_the_lowest_of_these_kcal_per_mol": 17.1}

C9H14ClN5O2S (±0.3 kcal/mol)

{"isomer": "CS(=O)(=O)[C@H]1CCN([C@H](Cl)Nc2cnncn2)C1", "enthalpy_above_the_lowest_of_these_kcal_per_mol": 0.0}
{"isomer": "CS(=O)(=O)[C@H]1CCN([C@@H](Cl)Nc2cnncn2)C1", "enthalpy_above_the_lowest_of_these_kcal_per_mol": 1.1}